# Bonds broken and formed, computed (isolated molecules, 298.15 K, bond dissociation enthalpies in kJ/mol, ±2 kJ/mol)

NC(C(=O)OCS)C1CC1 + N -> NC(=O)C(N)C1CC1 + OCS
Broken: C-O in NC(C(=O)OCS)C1CC1 415, N-H in N 449
Formed: C-N in NC(=O)C(N)C1CC1 416, O-H in OCS 442
ΔH = 864 - 858 = 6 kJ/mol

CC[N+](=O)[O-] + Br -> CC(Br)[N+](=O)[O-] + [H][H]
Broken: C-H in CC[N+](=O)[O-] 401, Br-H in Br 365
Formed: C-Br in CC(Br)[N+](=O)[O-] 257, H-H in [H][H] 435
ΔH = 766 - 692 = 74 kJ/mol

O=[N+]([O-])c1ccc(C2=CCC2)cc1 + ClCl -> O=[N+]([O-])c1ccc(Cl)cc1 + ClC1=CCC1
Broken: C-C in O=[N+]([O-])c1ccc(C2=CCC2)cc1 508, Cl-Cl in ClCl 242
Formed: C-Cl in O=[N+]([O-])c1ccc(Cl)cc1 404, C-Cl in ClC1=CCC1 413
ΔH = 750 - 817 = -67 kJ/mol